Calculated positions (Å), a molecule relaxed and distorted. Atoms in the order of the SMILES, hydrogens last

## COC[C@H](C[S@@](C)=O)OC(C)=O

Relaxed:
C1: at (0.294, 3.505, 0.037)
O2: at (0.257, 2.124, -0.245)
C3: at (0.223, 1.361, 0.938)
C4: at (0.100, -0.105, 0.586)
C5: at (1.118, -0.521, -0.452)
S6: at (1.084, -2.317, -0.653)
C7: at (2.542, -2.397, -1.698)
O8: at (1.467, -2.879, 0.667)
O9: at (-1.186, -0.401, 0.015)
C10: at (-2.205, -0.535, 0.891)
C11: at (-3.466, -0.919, 0.179)
O12: at (-2.088, -0.366, 2.077)
H13: at (0.332, 4.030, -0.913)
H14: at (1.180, 3.762, 0.627)
H15: at (-0.596, 3.818, 0.590)
H16: at (1.147, 1.503, 1.512)
H17: at (-0.619, 1.656, 1.571)
H18: at (0.222, -0.695, 1.495)
H19: at (2.121, -0.254, -0.117)
H20: at (0.905, -0.048, -1.411)
H21: at (2.720, -3.448, -1.914)
H22: at (3.385, -1.978, -1.154)
H23: at (2.357, -1.852, -2.623)
H24: at (-4.273, -1.004, 0.898)
H25: at (-3.705, -0.171, -0.573)
H26: at (-3.317, -1.868, -0.332)

4.478 eV higher:
C1: at (0.254, 3.516, 0.092)
O2: at (0.307, 2.102, -0.183)
C3: at (0.204, 1.337, 0.929)
C4: at (0.151, -0.063, 0.689)
C5: at (1.077, -0.534, -0.463)
S6: at (1.186, -2.312, -0.665)
C7: at (2.603, -2.456, -1.729)
O8: at (1.529, -2.877, 0.645)
O9: at (-1.107, -0.497, -0.176)
C10: at (-2.203, -0.540, 0.847)
C11: at (-3.426, -0.911, 0.206)
O12: at (-2.010, -0.346, 2.125)
H13: at (0.417, 4.175, -0.849)
H14: at (1.196, 3.889, 0.547)
H15: at (-0.609, 3.861, 0.646)
H16: at (1.095, 1.738, 1.600)
H17: at (-0.459, 1.536, 1.570)
H18: at (0.243, -0.710, 1.511)
H19: at (2.130, -0.258, -0.054)
H20: at (0.892, -0.070, -1.609)
H21: at (2.687, -3.536, -1.989)
H22: at (3.375, -2.030, -1.139)
H23: at (2.399, -1.930, -2.550)
H24: at (-4.313, -1.034, 0.967)
H25: at (-3.779, -0.156, -0.635)
H26: at (-3.271, -1.672, -0.345)